# Computed conformers (gas phase, atoms numbered as in the SMILES, hydrogens last, ±0.004 eV)

## N[C@@H](CC=O)CC(=O)O

conformer: shape | relative energy (eV)
- 1: H10-N1-C2-C3 172°; N1-C2-C3-C4 -65°; C2-C3-C4-O5 5°; N1-C2-C6-C7 -65°; C2-C6-C7-O8 -140°; hydrogen bond N1-H···O5 2.25 Å; hydrogen bond O9-H···N1 1.79 Å | 0.000
- 2: H10-N1-C2-C3 -55°; N1-C2-C3-C4 -168°; C2-C3-C4-O5 0°; N1-C2-C6-C7 -62°; C2-C6-C7-O8 -1° | 0.080
- 3: H10-N1-C2-C3 -56°; N1-C2-C3-C4 -63°; C2-C3-C4-O5 -1°; N1-C2-C6-C7 168°; C2-C6-C7-O8 -3° | 0.092
- 4: H10-N1-C2-C3 62°; N1-C2-C3-C4 60°; C2-C3-C4-O5 -1°; N1-C2-C6-C7 167°; C2-C6-C7-O8 -1° | 0.103
- 5: H10-N1-C2-C3 172°; N1-C2-C3-C4 -170°; C2-C3-C4-O5 -111°; N1-C2-C6-C7 66°; C2-C6-C7-O8 0° | 0.114

## N[C@@H](CCC(=O)O)c1ccc(C(F)(F)F)cc1

- 1: H18-N1-C2-C3 172°; N1-C2-C3-C4 53°; C2-C3-C4-C5 -79°; C3-C4-C5-O6 -28°; C4-C5-O7-H25 178° | 0.000
- 2: H18-N1-C2-C3 177°; N1-C2-C3-C4 -65°; C2-C3-C4-C5 -72°; C3-C4-C5-O6 -4°; C4-C5-O7-H25 179° | 0.032
- 3: H18-N1-C2-C3 179°; N1-C2-C3-C4 65°; C2-C3-C4-C5 86°; C3-C4-C5-O6 25°; C4-C5-O7-H25 -178° | 0.043
- 4: H18-N1-C2-C3 59°; N1-C2-C3-C4 62°; C2-C3-C4-C5 -176°; C3-C4-C5-O6 -2°; C4-C5-O7-H25 179° | 0.044
- 5: H18-N1-C2-C3 177°; N1-C2-C3-C4 175°; C2-C3-C4-C5 63°; C3-C4-C5-O6 2°; C4-C5-O7-H25 -179° | 0.069